Heats of reaction (computed, isolated molecules, 298.15 K, ±0.7 kcal/mol)

reaction	type	heat of reaction (kcal/mol)	Gibbs energy of reaction (kcal/mol)
C1Cc2nonc2N1 + chlorine, ClCl ⇌ ClC1Cc2nonc2N1 + hydrogen chloride, Cl	chlorination of a saturated carbon	-31.9	-31.4
C1Cc2nonc2N1 + chlorine, ClCl ⇌ ClC1CNc2nonc21 + hydrogen chloride, Cl	chlorination of a saturated carbon	-25.7	-25.2
N#CC1CC(C(N)=O)C(=O)O1 + chlorine, ClCl ⇌ N#CC1OC(=O)C(C(N)=O)C1Cl + hydrogen chloride, Cl	chlorination of a saturated carbon	-25.1	-24.3
N#CC1CC(C(N)=O)C(=O)O1 + water, O ⇌ ammonia, N + N#CC1CC(C(=O)O)C(=O)O1	hydrolysis of the C(=O)-N bond	5.4	5.6
Nc1ccc(COC(=O)C=CCl)cc1 + 1,3-butadiene, C=CC=C ⇌ Nc1ccc(COC(=O)C2CC=CCC2Cl)cc1	Diels-Alder reaction with 1,3-butadiene	-41.5	-26.2
Nc1ccc(COC(=O)C=CCl)cc1 + nitric acid, O[N+](=O)[O-] ⇌ Nc1ccc(COC(=O)C=CCl)cc1[N+](=O)[O-] + water, O	nitration of the aromatic ring with nitric acid	-32.2	-30.3